## Enthalpies of isomers (computed, isolated molecules, 298.15 K)

### C9H8ClF (±2 kJ/mol)

isomer,enthalpy above the lowest of these (kJ/mol)
C/C(Cl)=C/c1ccc(F)cc1,0
Fc1cccc(/C=C/CCl)c1,9
FC/C=C/c1ccc(Cl)cc1,18
Fc1ccc([C@H]2C[C@@H]2Cl)cc1,51

### C13H17F3N4O2 (±4 kJ/mol)

isomer,enthalpy above the lowest of these (kJ/mol)
CCc1nc2c(nc1C(=O)C[C@H](N)OC(F)(F)F)NCCC2,0
CCCC(C)(C)c1cnc(C(F)(F)F)n1[C@H](O)c1nnco1,182

### C9H15NO3 (±1 kJ/mol)

isomer,enthalpy above the lowest of these (kJ/mol)
CC(=O)O[C@H]1C[C@@H](CN)CCC1=O,0
CC(=O)O[C@H]1C[C@H](CN)CCC1=O,6

### C10H18N6O2S (±1.2 kJ/mol)

isomer,enthalpy above the lowest of these (kJ/mol)
NC[C@H]1C[C@@H](S)[C@H]([N+](=O)[O-])C[C@H]1NCc1c[nH]nn1,0
NC[C@H]1C[C@H](S)[C@H]([N+](=O)[O-])C[C@H]1NCc1c[nH]nn1,2
NC[C@H]1C[C@H](S)[C@@H]([N+](=O)[O-])C[C@H]1NCc1c[nH]nn1,5
NC[C@H]1C[C@H](S)[C@@H]([N+](=O)[O-])C[C@@H]1NCc1c[nH]nn1,12

### C10H13ClO (±0.9 kJ/mol)

isomer,enthalpy above the lowest of these (kJ/mol)
ClC[C@H]1CC[C@H](c2ccco2)C1,0
ClC[C@H]1CC[C@@H](c2ccco2)C1,0

### C6H9F2NO2 (±0.9 kJ/mol)

isomer,enthalpy above the lowest of these (kJ/mol)
CO/C(CC=O)=N/CC(F)F,0
CO/C(CC=O)=N\CC(F)F,17

### C9H8ClN (±0.9 kJ/mol)

isomer,enthalpy above the lowest of these (kJ/mol)
Cl/C=C\C=C\c1ccncc1,0
Cl/C=C/C=C/c1ccncc1,2
Cl/C=C\C=C/c1ccncc1,10
Cl/C=C/C=C\c1ccncc1,12

### C6H6BrNO (±0.8 kJ/mol)

isomer,enthalpy above the lowest of these (kJ/mol)
N#CC/C=C/C(=O)CBr,0
N#CC/C=C\C(=O)CBr,6